Computed enthalpies of homolysis of C=NCCCO (isolated molecules, 298.15 K, ±0.018 eV)

bond	radicals formed	enthalpy of homolysis (eV)
O-H	C=NCCC[O] + hydrogen atom, [H]	4.623
C-H	C=NC[CH]CO + hydrogen atom, [H]	4.387
C-H	[CH]=NCCCO + hydrogen atom, [H]	4.267
C-O	[CH2]CCN=C + hydroxyl radical, [OH]	4.182
C-H	C=NCC[CH]O + hydrogen atom, [H]	4.045
C-C	[CH2]CN=C + [CH2]O	3.878
C-H	C=N[CH]CCO + hydrogen atom, [H]	3.685
C-C	[CH2]N=C + [CH2]CO	3.474
C-N	C=[N] + [CH2]CCO	3.301